Car of single atoms of C, H and S, C8H8S9, computed

Start (Å):
S -5.12 -0.09 0.02
C -2.12 0.08 -0.00
S -0.56 -0.02 0.02
H 0.90 -0.03 0.07
C 2.41 0.02 0.05
S 3.89 0.04 0.02
H 5.06 0.28 0.06
C 5.14 1.81 0.03
S 3.75 2.11 -0.02
H 2.47 2.24 -0.05
C 1.72 3.62 0.05
S 0.71 4.11 -0.03
H -0.87 4.01 0.03
C -2.25 3.81 -0.05
S -2.87 2.49 0.03
H -4.10 2.09 0.06
C -5.16 1.57 0.21
S -1.64 -1.53 0.04
H -4.60 -1.65 0.02
C -3.77 -2.74 0.05
S -2.42 -2.82 -0.00
H 4.48 -1.49 0.10
C 1.70 -1.57 -0.09
S 2.38 -2.70 0.04
H 3.76 -2.67 -0.04

Relaxed: C2H2S, 4 CHS, CS2, H2S and CS
Energy released: 52.9 eV, ±2%

Relaxed positions (Å):
S (-5.50, 1.20, -1.13); C (-0.87, 0.75, -0.50); S (0.81, 1.01, -0.84); H (3.62, -2.67, 0.00); C (2.65, -3.11, 0.08); S (6.10, -1.42, -0.15); H (5.50, -0.22, -0.20); C (4.35, 1.97, -0.07); S (3.74, 3.34, 0.19); H (-0.16, 3.32, 1.18); C (0.43, 3.97, 0.51); S (-0.11, 5.00, -0.53); H (-2.44, 4.94, -0.43); C (-2.99, 4.21, 0.20); S (-2.46, 3.14, 1.20); H (-3.08, 1.18, -1.45); C (-4.10, 1.35, -1.81); S (-0.15, -0.76, -0.12); H (-3.60, 0.36, 1.21); C (-3.72, -0.70, 1.39); S (-2.89, -1.96, 0.98); H (6.32, -1.32, 1.17); C (1.57, -3.65, 0.17); S (0.06, -4.36, 0.42); H (-0.23, -4.58, -0.87)

Fish of single atoms of Be and O, Be7O8

Start (Å):
O (4.87, -0.01, -0.05); Be (3.34, 0.83, 0.02); O (1.68, 1.60, -0.06); Be (0.28, 2.30, -0.08); O (-1.11, 1.46, 0.00); Be (-2.33, 0.35, 0.02); O (-3.61, -0.75, -0.03); Be (-4.78, -1.60, 0.01); O (-4.76, 0.04, -0.05); Be (-4.83, 1.77, 0.09); O (-3.52, 0.76, 0.09); Be (-1.00, -1.33, -0.07); O (0.29, -2.17, 0.06); Be (1.77, -1.58, 0.06); O (3.32, -0.73, 0.08)

Relaxed: Be7O8
Energy released: 3075 kJ/mol, ±2%

Table of single atoms of H, O and S, H6S7O9

Start (Å):
O (-2.80, -2.00, 0.04); S (-1.57, -1.98, -0.01); O (-0.13, -1.98, 0.06); O (1.27, -1.95, -0.00); S (2.52, -1.82, 0.07); O (2.86, -0.82, -0.02); S (2.84, 0.50, -0.01); H (2.81, 1.85, -0.09); O (1.44, 1.83, 0.21); S (0.25, 1.90, -0.02); H (-1.32, 1.85, -0.05); H (-2.71, 1.91, 0.08); O (-2.78, 0.87, 0.03); H (-2.97, -0.53, 0.09); O (-2.94, -1.86, -1.49); S (-2.85, -1.83, -2.87); H (-2.92, 1.92, -1.50); S (-2.92, 1.91, -2.83); H (2.83, -2.06, -1.50); S (2.83, -1.93, -2.83); O (2.83, 1.92, -1.48); O (2.89, 1.90, -2.91)

Relaxed: H2S2O, HS2O, 2 SO2, H2O, HS and O2
Energy released: 6210 kJ/mol, ±2%

Relaxed positions (Å):
O (-3.15, -1.83, 1.38); S (-1.79, -2.25, 1.50); O (-0.82, -1.26, 1.88); O (1.14, -3.00, 0.13); S (2.32, -2.27, 0.48); O (3.25, -1.94, -0.56); S (2.12, 1.10, 0.27); H (2.22, 1.22, -1.07); O (0.95, 2.25, 0.55); S (-0.61, 1.87, 0.05); H (-0.80, 0.82, 0.85); H (-3.58, 0.54, 0.20); O (-2.98, 0.72, -0.53); H (-2.75, -0.14, -0.87); O (-1.54, -1.71, -1.33); S (-0.45, -1.58, -2.33); H (-0.61, 0.93, -2.16); S (-0.63, 0.22, -3.32); H (2.58, -0.98, -2.74); S (2.54, 0.06, -3.59); O (1.27, 3.50, -2.37); O (0.77, 3.36, -3.46)

Heated to 2200 K, 1.5 ps at each temperature: HS2O, 2 SO2 (sulfur dioxide), HSO, H2O, 2 HS and O2 (oxygen)